**Electron affinities of radicals, computed (isolated molecules, 298.15 K, ±2 kJ/mol)**

radical: anion; electron affinity (kJ/mol)
- N#C[CH]N=CCC(N)=O: N#C[CH-]N=CCC(N)=O; 220
- N#CCN=C[CH]C(N)=O: N#CCN=C[CH-]C(N)=O; 264
- N#CCN=CCC([NH])=O: N#CCN=CCC([NH-])=O; 334
- N#C[CH]N=CCCO: N#C[CH-]N=CCCO; 197
- N#CCN=CCC[O]: N#CCN=CCC[O-]; 251
- N#C[CH]N=CCCc1ccccc1: N#C[CH-]N=CCCc1ccccc1; 184